# Isomers (computed, gas phase, 298.15 K, ±0.2 kcal/mol)

## C9H17F

| isomer | enthalpy above the lowest of these (kcal/mol) |
| --- | --- |
| CC(C)(C)[C@H]1CC[C@H](F)C1 | 0.3 |
| CC(C)(C)[C@H]1CC[C@@H](F)C1 | 0.0 |

## C14H24N2O4

| isomer | enthalpy above the lowest of these (kcal/mol) |
| --- | --- |
| CC(=O)N(C(C)=O)[C@H]1CC[C@@H](C)C[C@](CO)(C(N)=O)C1 | 2.3 |
| CC(=O)N(C(C)=O)[C@H]1CC[C@@H](C)C[C@@](CO)(C(N)=O)C1 | 1.6 |
| CC(=O)N(C(C)=O)[C@H]1CC[C@H](C)C[C@@](CO)(C(N)=O)C1 | 1.6 |
| CC(=O)N(C(C)=O)[C@H]1CC[C@H](C)C[C@](CO)(C(N)=O)C1 | 0.0 |

## C4H7BFNO3

| isomer | enthalpy above the lowest of these (kcal/mol) |
| --- | --- |
| O=C(CCF)/N=C\B(O)O | 1.2 |
| O=C(CCF)/N=C/B(O)O | 0.0 |